**Vibrations of NC(=O)COC(=O)NCCO, C5H10N2O4, computed (isolated molecules, harmonic)**

Frequencies (harmonic, cm-1): 51, 72, 95, 104, 121, 170, 215, 293, 338, 345, 353, 432, 480, 493, 518, 570, 594, 623, 652, 718, 785, 830, 862, 893, 959, 1040, 1072, 1113, 1117, 1157, 1173, 1257, 1293, 1303, 1328, 1377, 1410, 1423, 1445, 1450, 1472, 1486, 1494, 1510, 1637, 1776, 1798, 2993, 3061, 3074, 3083, 3136, 3136, 3601, 3651, 3690, 3734
Zero-point energy: 107.0 kcal/mol
Entropy at 298.15 K (vibrations below 60 cm^-1 counted as 60): 442.4 J/(mol K)
Rotational constants (GHz): 1.762, 0.818, 0.651